**Enthalpies of isomers, calculated (gas phase, 298.15 K)**

**C15H14ClFN2O3 (±1.3 kJ/mol)**

| isomer | enthalpy above the lowest of these (kJ/mol) |
| --- | --- |
| C=C(OCC)c1n[nH]c2cc(F)c(C(=O)OC)c(/C=C\Cl)c12 | 3.1 |
| C=C(OCC)c1n[nH]c2cc(F)c(C(=O)OC)c(/C=C/Cl)c12 | 0.0 |

**C4H2N2 (±0.7 kJ/mol)**

| isomer | enthalpy above the lowest of these (kJ/mol) |
| --- | --- |
| N#C/C=C\C#N | 3.3 |
| N#C/C=C/C#N | 0.0 |

**C10H9NO2 (±2 kJ/mol)**

| isomer | enthalpy above the lowest of these (kJ/mol) |
| --- | --- |
| COc1ccc(-c2ccncc2)o1 | 87.5 |
| COc1cc2cccc(C=O)c2[nH]1 | 0.0 |

**C5H5ClO4 (±0.8 kJ/mol)**

| isomer | enthalpy above the lowest of these (kJ/mol) |
| --- | --- |
| O=C(O)[C@H]1C[C@@H](Cl)OC1=O | 8.3 |
| O=C(O)[C@H]1C[C@H](Cl)OC1=O | 0.0 |

**C17H16N6 (±1.4 kJ/mol)**

| isomer | enthalpy above the lowest of these (kJ/mol) |
| --- | --- |
| Nc1cc2cnccc2cc1/N=N/[C@H]1c2ncccc2C[C@H]1N | 4.1 |
| Nc1cc2cnccc2cc1/N=N/[C@H]1c2ncccc2C[C@@H]1N | 0.0 |

**C10H13NO4S (±3 kJ/mol)**

| isomer | enthalpy above the lowest of these (kJ/mol) |
| --- | --- |
| COCNS(=O)(=O)c1cccc(C(C)=O)c1 | 110.8 |
| COc1cccc(S(=O)(=O)NCC(C)=O)c1 | 107.1 |
| CCNS(=O)(=O)c1cccc(C(=O)OC)c1 | 40.4 |
| COC(=O)CNS(=O)(=O)c1cccc(C)c1 | 39.8 |
| CCNS(=O)(=O)c1cccc(OC(C)=O)c1 | 39.2 |
| CC(=O)OCNS(=O)(=O)c1cccc(C)c1 | 7.8 |
| CCc1cccc(S(=O)(=O)NCC(=O)O)c1 | 0.9 |
| CCCNS(=O)(=O)c1cccc(C(=O)O)c1 | 0.0 |

**C6H10O4 (±0.8 kJ/mol)**

| isomer | enthalpy above the lowest of these (kJ/mol) |
| --- | --- |
| O=C(O)[C@H]1CCC[C@@H](O)O1 | 3.7 |
| O=C(O)[C@H]1CCC[C@H](O)O1 | 0.0 |

**C11H19NS (±1 kJ/mol)**

| isomer | enthalpy above the lowest of these (kJ/mol) |
| --- | --- |
| C=C[C@]12CCCC[C@]1(SC)CCN2 | 23.3 |
| C=C[C@]12CCCC[C@@]1(SC)CCN2 | 0.0 |